Conformers (calculated, gas phase, atoms numbered as in the SMILES, hydrogens last, from a machine-learned potential, ±0.004 eV)

**N#Cc1nc2ccc(S)cc2[nH]1**

conformer: shape | relative energy (eV)
- 1: C7-C8-S9-H15 15° | 0.000
- 2: C7-C8-S9-H15 -180° | 0.004

**NC(=O)c1ccc2nc(Br)[nH]c2c1**

- 1: H14-N1-C2-O3 -9°; N1-C2-C4-C5 19° | 0.000
- 2: H14-N1-C2-O3 156°; N1-C2-C4-C5 158° | 0.044

**NC(=O)c1ccc2nc(CO)[nH]c2c1**

- 1: H15-N1-C2-O3 -158°; N1-C2-C4-C5 18°; N8-C9-C10-O11 -179°; C9-C10-O11-H21 -179° | 0.000
- 2: H15-N1-C2-O3 160°; N1-C2-C4-C5 -14°; N8-C9-C10-O11 151°; C9-C10-O11-H21 -74° | 0.002
- 3: H15-N1-C2-O3 156°; N1-C2-C4-C5 159°; N8-C9-C10-O11 180°; C9-C10-O11-H21 178° | 0.038
- 4: H15-N1-C2-O3 10°; N1-C2-C4-C5 160°; N8-C9-C10-O11 151°; C9-C10-O11-H21 -75° | 0.039

**NC(=O)c1ccc2nc(Cl)[nH]c2c1**

- 1: H14-N1-C2-O3 159°; N1-C2-C4-C5 -18° | 0.000
- 2: H14-N1-C2-O3 -156°; N1-C2-C4-C5 -158° | 0.045

**NC(=O)c1ccc2nc(F)[nH]c2c1**

- 1: H14-N1-C2-O3 159°; N1-C2-C4-C5 -18° | 0.000
- 2: H14-N1-C2-O3 -156°; N1-C2-C4-C5 -158° | 0.049

**NC(=O)c1ccc2nc(S)[nH]c2c1**

- 1: H14-N1-C2-O3 -158°; N1-C2-C4-C5 17°; N8-C9-S10-H18 1° | 0.000
- 2: H14-N1-C2-O3 156°; N1-C2-C4-C5 159°; N8-C9-S10-H18 2° | 0.045
- 3: H14-N1-C2-O3 9°; N1-C2-C4-C5 -19°; N8-C9-S10-H18 -177° | 0.063
- 4: H14-N1-C2-O3 -10°; N1-C2-C4-C5 -158°; N8-C9-S10-H18 -176° | 0.113